Conformers, computed (isolated molecules, atoms numbered as in the SMILES, hydrogens last, ±0.1 kcal/mol)

**C[Si](C)(C)[C@@H]1CC[C@H](c2ccc(N)cc2)C1=O**

conformer: shape | energy above the lowest (kcal/mol)
- 1: C1-Si2-C5-C6 -51°; C7-C8-C9-C10 -177°; C11-C12-N13-H35 156° | 0.00
- 2: C1-Si2-C5-C6 68°; C7-C8-C9-C10 -176°; C11-C12-N13-H35 -156° | 0.05
- 3: C1-Si2-C5-C6 -53°; C7-C8-C9-C10 -4°; C11-C12-N13-H35 -28° | 0.78
- 4: C1-Si2-C5-C6 -177°; C7-C8-C9-C10 175°; C11-C12-N13-H35 -155° | 0.83
- 5: C1-Si2-C5-C6 -175°; C7-C8-C9-C10 -52°; C11-C12-N13-H35 28° | 1.23

**C[Si](C)(C)[C@@H]1CCCC1=O**

- 1: C1-Si2-C5-C6 -59° | 0.00
- 2: C1-Si2-C5-C6 -169° | 0.01

**Cc1ccc([C@@H]2CC[C@@H](B(O)O)C2=O)cc1**

- 1: C4-C5-C6-C7 62°; C8-C9-B10-O11 152°; C9-B10-O11-H28 -4°; C9-B10-O12-H29 -179°; hydrogen bond O11-H···O14 1.97 Å | 0.00
- 2: C4-C5-C6-C7 -1°; C8-C9-B10-O11 -30°; C9-B10-O11-H28 -179°; C9-B10-O12-H29 -4°; hydrogen bond O12-H···O14 1.97 Å | 0.19
- 3: C4-C5-C6-C7 65°; C8-C9-B10-O11 -26°; C9-B10-O11-H28 1°; C9-B10-O12-H29 -5°; hydrogen bond O12-H···O14 1.99 Å | 2.82
- 4: C4-C5-C6-C7 180°; C8-C9-B10-O11 -28°; C9-B10-O11-H28 1°; C9-B10-O12-H29 -5°; hydrogen bond O12-H···O14 1.98 Å | 3.71
- 5: C4-C5-C6-C7 -179°; C8-C9-B10-O11 49°; C9-B10-O11-H28 178°; C9-B10-O12-H29 -177° | 7.72

**Cc1ccc([C@@H]2CC[C@H](B(O)O)C2=O)cc1**

- 1: C4-C5-C6-C7 69°; C8-C9-B10-O11 26°; C9-B10-O11-H28 178°; C9-B10-O12-H29 5°; hydrogen bond O12-H···O14 2.01 Å | 0.00
- 2: C4-C5-C6-C7 67°; C8-C9-B10-O11 -156°; C9-B10-O11-H28 5°; C9-B10-O12-H29 178°; hydrogen bond O11-H···O14 2.01 Å | 0.05
- 3: C4-C5-C6-C7 2°; C8-C9-B10-O11 -157°; C9-B10-O11-H28 6°; C9-B10-O12-H29 178°; hydrogen bond O11-H···O14 2.03 Å | 0.36
- 4: C4-C5-C6-C7 -122°; C8-C9-B10-O11 -48°; C9-B10-O11-H28 -180°; C9-B10-O12-H29 177° | 7.31

**Cc1ccc([C@@H]2CC[C@@H](Br)C2=O)cc1**

- 1: C4-C5-C6-C7 10° | 0.00
- 2: C4-C5-C6-C7 -177° | 0.72

**Cc1ccc([C@@H]2CC[C@@H]([C@@H]3CO3)C2=O)cc1**

- 1: C4-C5-C6-C7 -176°; C8-C9-C10-C11 143° | 0.00
- 2: C4-C5-C6-C7 2°; C8-C9-C10-C11 143° | 0.01
- 3: C4-C5-C6-C7 -173°; C8-C9-C10-C11 149° | 0.17
- 4: C4-C5-C6-C7 -77°; C8-C9-C10-C11 150° | 0.87
- 5: C4-C5-C6-C7 -1°; C8-C9-C10-C11 33° | 1.18